Computed conformers (gas phase, atoms numbered as in the SMILES, hydrogens last, ±0.004 eV)

CC(C)[C@@H]1OCOO1:

conformer: shape; ΔE (eV)
1: C1-C2-C4-O5 -61°; 0.000
2: C1-C2-C4-O5 58°; 0.007
3: C1-C2-C4-O5 -177°; 0.015
4: C1-C2-C4-O5 61°; 0.044
5: C1-C2-C4-O5 61°; 0.047

COC[C@@H]1OCOO1:

conformer: shape | ΔE (eV)
1: C1-O2-C3-C4 -178°; O2-C3-C4-O5 -168° | 0.000
2: C1-O2-C3-C4 -86°; O2-C3-C4-O5 -170° | 0.013
3: C1-O2-C3-C4 -79°; O2-C3-C4-O5 -166° | 0.018
4: C1-O2-C3-C4 -179°; O2-C3-C4-O5 -169° | 0.029
5: C1-O2-C3-C4 177°; O2-C3-C4-O5 -69° | 0.053

COc1ccc([C@@H]2OCOO2)cc1:

1: C1-O2-C3-C4 0°; C5-C6-C7-O8 -139° | 0.000
2: C1-O2-C3-C4 -1°; C5-C6-C7-O8 158° | 0.064
3: C1-O2-C3-C4 -180°; C5-C6-C7-O8 118° | 0.086

CP(C)[C@@H]1OCOO1:

conformer: shape; ΔE (eV)
1: C1-P2-C4-O5 -56°; 0.000
2: C1-P2-C4-O5 67°; 0.008
3: C1-P2-C4-O5 -171°; 0.026
4: C1-P2-C4-O5 74°; 0.053
5: C1-P2-C4-O5 -170°; 0.059